Computed geometry (isolated molecules, Å, at the energy minimum):

21
C6H9ClO4S
H 1.1774 -3.4838 0.5105
H 1.5309 0.7350 -0.8485
Cl -1.5836 3.5335 2.0646
H 1.1960 -3.2260 -1.2573
C 1.2691 -2.7478 -0.2846
H -1.8045 0.4416 -1.9501
O -1.3204 -2.3710 -0.3452
O 1.4439 -0.0017 -1.4801
H 0.2921 2.2721 2.7463
C -1.0316 1.5237 -0.3568
C 0.1335 -0.4572 -1.4455
O 1.1812 1.8015 0.4923
H -1.1381 1.2459 2.4264
H -0.0420 -1.0466 -2.3451
C -0.5427 2.0869 2.0806
O 0.0590 -0.9641 1.1677
H -1.9275 2.1282 -0.3068
C -0.9581 0.5646 -1.2886
H 2.1865 -2.1770 -0.1898
S -0.1026 -1.6583 -0.0829
C -0.0185 1.8002 0.6928

Structure: CS(=O)(=O)[C@H](O)/C=C\C(=O)CCl